**Effects of one substituent, calculated (isolated molecules, 298.15 K, ±2 kJ/mol)**

Bond dissociation enthalpy:

| substituent | molecule | product | bond dissociation enthalpy (kJ/mol) |
| --- | --- | --- | --- |
| vinyl | C=Cc1ccc(SC)nn1 | C=Cc1c[c]c(SC)nn1 + [H] | 466.6 |
| amino | CSc1ccc(N)nn1 | CSc1[c]cc(N)nn1 + [H] | 467.2 |
| bromo | CSc1ccc(Br)nn1 | CSc1[c]cc(Br)nn1 + [H] | 467.9 |
| hydroxymethyl | CSc1ccc(CO)nn1 | CSc1[c]cc(CO)nn1 + [H] | 469.2 |
| cyano | CSc1ccc(C#N)nn1 | CSc1[c]cc(C#N)nn1 + [H] | 469.9 |

Deprotonation enthalpy:

| substituent | molecule | product | deprotonation enthalpy (kJ/mol) |
| --- | --- | --- | --- |
| carbamoyl | CC(=O)COC(=O)C(O)C(N)=O | CC(=O)COC(=O)C([O-])C(N)=O | 1457.2 |
| amino | CC(=O)COC(=O)C(N)O | CC(=O)COC(=O)C(N)[O-] | 1476.6 |
| methoxycarbonyl | COC(=O)C(O)C(=O)OCC(C)=O | COC(=O)C([O-])C(=O)OCC(C)=O | 1478.1 |
| dimethylamino | CC(=O)COC(=O)C(O)N(C)C | CC(=O)COC(=O)C([O-])N(C)C | 1483.8 |
| ethyl | CCC(O)C(=O)OCC(C)=O | CCC([O-])C(=O)OCC(C)=O | 1518.9 |

Proton affinity:

| substituent | molecule | product | proton affinity (kJ/mol) |
| --- | --- | --- | --- |
| bromo | C=CCOC(=O)CBr | C=CC[OH+]C(=O)CBr | 754.0 |
| 4-cyanophenyl | C=CCOC(=O)Cc1ccc(C#N)cc1 | C=CC[OH+]C(=O)Cc1ccc(C#N)cc1 | 760.1 |
| 4-methoxyphenyl | C=CCOC(=O)Cc1ccc(OC)cc1 | C=CC[OH+]C(=O)Cc1ccc(OC)cc1 | 782.4 |
| isopropenyl | C=CCOC(=O)CC(=C)C | C=CC[OH+]C(=O)CC(=C)C | 788.3 |
| methoxy | C=CCOC(=O)COC | C=CC[OH+]C(=O)COC | 791.8 |